# Enthalpies of isomers of C11H12N6O, calculated (isolated molecules, 298.15 K, ±3 kJ/mol)

isomer: relative enthalpy (kJ/mol)
C=C[C@@H](CCO)n1ccc(C#Cc2nnn[nH]2)n1: 381
CNc1ccnc(/C=C(\C=N\O)c2nc[nH]n2)c1: 206
CNc1cc(C)cc(/N=N/c2cnnc(O)n2)c1: 187
COc1c(C)c(C)nn1/C=C(\C#N)c1nc[nH]n1: 160
O=C(Cc1cncc2ncnnc12)[C@@H]1CNCN1: 149
Cc1nc(CCc2n[nH]c3c2[C@@H](C#N)CO3)n[nH]1: 112
Cc1cccc(NC(=O)Nc2nnncc2N)c1: 33
NNc1cccc(NC(=O)Nc2cnccn2)c1: 0